**Bonds broken and formed, calculated (gas phase, 298.15 K, bond dissociation enthalpies in kJ/mol, from a machine-learned potential, ±2 kJ/mol)**

NCC=Cc1ccccc1 + hydrogen peroxide (OO) → water (O) + NCC=C(O)c1ccccc1
Broken: H-C in NCC=Cc1ccccc1 431, O-O in hydrogen peroxide (OO) 210
Formed: H-O in water (O) 496, C-O in NCC=C(O)c1ccccc1 447
ΔH = 641 - 943 = -302 kJ/mol